# Computed bonds broken and formed (isolated molecules, 298.15 K, bond dissociation enthalpies in kcal/mol, from a machine-learned potential, ±0.6 kcal/mol)

CCC1CCCCC1C(C)C + ClCl -> CC(C)C1CCCCC1Cl + CCCl; broken C-C in CCC1CCCCC1C(C)C 85.7, Cl-Cl in ClCl 57.8; formed C-Cl in CC(C)C1CCCCC1Cl 86.0, C-Cl in CCCl 84.7; ΔH 143.5 - 170.7 = -27.2 kcal/mol